Computed reaction enthalpies from bond strengths (isolated molecules, 298.15 K, bond dissociation enthalpies in kJ/mol, ±1.8 kJ/mol)

Fc1ccc(F)[nH]1 + hydrogen, [H][H] → hydrogen fluoride, F + Fc1ccc[nH]1; broken F-C in Fc1ccc(F)[nH]1 537, H-H in hydrogen, [H][H] 435; formed F-H in hydrogen fluoride, F 570, C-H in Fc1ccc[nH]1 504; ΔH 972 - 1074 = -102 kJ/mol